# Bond dissociation enthalpies, computed (gas phase, 298.15 K, ±1.9 kJ/mol)

## C=CC(S)OC(C)=N

bond: radicals formed; bond dissociation enthalpy (kJ/mol)
C-C: [CH]=C + CC(=N)O[CH]S; 409.7
C-S: C=C[CH]OC(C)=N + [SH]; 249.6
C-O: C=C[CH]S + CC(=N)[O]; 264.3
C-O: C=CC([O])S + C[C]=N; 400.3
C-C: C=CC(S)O[C]=N + [CH3]; 402.0
C-H: [CH]=CC(S)OC(C)=N + [H]; 469.2
C-H: C=[C]C(S)OC(C)=N + [H]; 462.8
C-H: C=C[C](S)OC(C)=N + [H]; 352.4
S-H: C=CC([S])OC(C)=N + [H]; 366.6
C-H: [CH2]C(=N)OC(S)C=C + [H]; 403.2
N-H: C=CC(S)OC(C)=[N] + [H]; 413.6

## C1CC2NCNC2CN1

C-H: [CH]1CC2NCNC2CN1 + [H]; 378.4
C-H: [CH]1CNCC2NCNC12 + [H]; 409.4
C-H: C1C[C]2NCNC2CN1 + [H]; 378.0
N-H: C1CC2[N]CNC2CN1 + [H]; 378.8
C-H: [CH]1NC2CCNCC2N1 + [H]; 370.5
N-H: C1CC2NC[N]C2CN1 + [H]; 376.6
C-H: C1CC2NCN[C]2CN1 + [H]; 383.1
C-H: [CH]1NCCC2NCNC12 + [H]; 376.5
N-H: C1CC2NCNC2C[N]1 + [H]; 390.4

## CC(C)OC(=O)CBr

C-C: [CH3] + C[CH]OC(=O)CBr; 377.6
C-O: C[CH]C + [O]C(=O)CBr; 384.5
C-O: CC(C)[O] + O=[C]CBr; 416.8
C-C: CC(C)O[C]=O + [CH2]Br; 371.8
C-Br: [CH2]C(=O)OC(C)C + [Br]; 265.1
C-H: [CH2]C(C)OC(=O)CBr + [H]; 431.4
C-H: C[C](C)OC(=O)CBr + [H]; 416.0
C-H: CC(C)OC(=O)[CH]Br + [H]; 390.6

## ONc1ccnnn1

N-O: [OH] + [NH]c1ccnnn1; 242.3
C-N: [NH]O + [c]1ccnnn1; 360.2
O-H: [O]Nc1ccnnn1 + [H]; 312.2
N-H: O[N]c1ccnnn1 + [H]; 333.0
C-H: ONc1[c]cnnn1 + [H]; 471.0
C-H: ONc1c[c]nnn1 + [H]; 453.3

## C=CCN=NC

C-C: [CH]=C + [CH2]N=NC; 368.3
C-N: [CH2]C=C + CN=[N]; 162.3
C-N: C=CCN=[N] + [CH3]; 222.5
C-H: [CH]=CCN=NC + [H]; 467.3
C-H: C=[C]CN=NC + [H]; 455.2
C-H: C=C[CH]N=NC + [H]; 318.6
C-H: [CH2]N=NCC=C + [H]; 373.4

## COCC(C)(C)C

C-O: [CH3] + CC(C)(C)C[O]; 347.3
C-O: C[O] + [CH2]C(C)(C)C; 363.6
C-C: [CH2]OC + C[C](C)C; 353.6
C-C: COC[C](C)C + [CH3]; 370.7
C-H: [CH2]OCC(C)(C)C + [H]; 401.9
C-H: CO[CH]C(C)(C)C + [H]; 401.1
C-H: [CH2]C(C)(C)COC + [H]; 428.7

## OCCCC(Cl)Cl

C-O: [OH] + [CH2]CCC(Cl)Cl; 394.8
C-C: [CH2]O + [CH2]CC(Cl)Cl; 364.6
C-C: [CH2]CO + [CH2]C(Cl)Cl; 381.6
C-C: [CH2]CCO + Cl[CH]Cl; 370.4
C-Cl: OCCC[CH]Cl + [Cl]; 334.1
O-H: [O]CCCC(Cl)Cl + [H]; 440.7
C-H: O[CH]CCC(Cl)Cl + [H]; 396.4
C-H: OC[CH]CC(Cl)Cl + [H]; 417.6
C-H: OCC[CH]C(Cl)Cl + [H]; 413.4
C-H: OCCC[C](Cl)Cl + [H]; 398.2

## COCOCCC#N

C-O: [CH3] + N#CCCOC[O]; 351.7
C-O: C[O] + [CH2]OCCC#N; 375.5
C-O: [CH2]OC + N#CCC[O]; 375.8
C-O: COC[O] + [CH2]CC#N; 361.3
C-C: [CH2]OCOC + [CH2]C#N; 339.0
C-C: [CH2]COCOC + [C]#N; 508.1
C-H: [CH2]OCOCCC#N + [H]; 408.9
C-H: CO[CH]OCCC#N + [H]; 408.9
C-H: COCO[CH]CC#N + [H]; 406.0
C-H: COCOC[CH]C#N + [H]; 395.6